**Bond strengths of C#Cc1ncccc1C(=O)OC (calculated, gas phase, 298.15 K, ±0.5 kcal/mol)**

bond	radicals formed	bond dissociation enthalpy (kcal/mol)
C-C	[C]#C + COC(=O)c1[c]nccc1	129.8
C-C	C#Cc1[c]cccn1 + CO[C]=O	104.2
C-O	C#Cc1ncccc1[C]=O + methoxy radical (C[O])	98.6
C-O	C#Cc1ncccc1C([O])=O + methyl radical ([CH3])	86.3
C-H	[C]#Cc1ncccc1C(=O)OC + hydrogen atom ([H])	133.4
C-H	C#Cc1n[c]ccc1C(=O)OC + hydrogen atom ([H])	107.3
C-H	C#Cc1nc[c]cc1C(=O)OC + hydrogen atom ([H])	113.9
C-H	C#Cc1ncc[c]c1C(=O)OC + hydrogen atom ([H])	113.4
C-H	C#Cc1ncccc1C(=O)O[CH2] + hydrogen atom ([H])	99.4